## Computed bond lengths and angles (gas phase, atoms numbered as in the SMILES, hydrogens last)

### CN(C)CC(=O)N(C)CS

bond: length (Å)
- C1-N2: 1.457
- N2-C3: 1.454
- N2-C4: 1.457
- C4-C5: 1.522
- C5=O6: 1.221
- C5-N7: 1.366
- N7-C8: 1.452
- N7-C9: 1.438
- C9-S10: 1.824
- C1-H11: 1.099
- C1-H12: 1.089
- C1-H13: 1.088
- C3-H14: 1.089
- C3-H15: 1.089
- C3-H16: 1.100
- C4-H17: 1.091
- C4-H18: 1.097
- C8-H19: 1.083
- C8-H20: 1.091
- C8-H21: 1.089
- C9-H22: 1.089
- C9-H23: 1.082
- S10-H24: 1.341

angle: value (degrees)
- C1-N2-C3: 110.2
- C1-N2-C4: 110.3
- C3-N2-C4: 110.0
- N2-C4-C5: 112.0
- C4-C5-O6: 120.1
- C4-C5-N7: 117.7
- O6-C5-N7: 122.2
- C5-N7-C8: 118.7
- C5-N7-C9: 124.1
- C8-N7-C9: 115.9
- N7-C9-S10: 115.0

### CN(C)CC(=O)N(C)C[S@](C)=O

bond: length (Å)
- C1-N2: 1.453
- N2-C3: 1.455
- N2-C4: 1.455
- C4-C5: 1.519
- C5=O6: 1.224
- C5-N7: 1.363
- N7-C8: 1.461
- N7-C9: 1.434
- C9-S10: 1.827
- S10-C11: 1.790
- S10=O12: 1.486
- C1-H13: 1.088
- C1-H14: 1.089
- C1-H15: 1.100
- C3-H16: 1.088
- C3-H17: 1.100
- C3-H18: 1.088
- C4-H19: 1.091
- C4-H20: 1.098
- C8-H21: 1.087
- C8-H22: 1.088
- C8-H23: 1.086
- C9-H24: 1.090
- C9-H25: 1.088
- C11-H26: 1.088
- C11-H27: 1.087
- C11-H28: 1.088

angle: value (degrees)
- C1-N2-C3: 110.3
- C1-N2-C4: 109.8
- C3-N2-C4: 110.8
- N2-C4-C5: 111.9
- C4-C5-O6: 120.9
- C4-C5-N7: 116.9
- O6-C5-N7: 122.2
- C5-N7-C8: 123.5
- C5-N7-C9: 117.9
- C8-N7-C9: 118.6
- N7-C9-S10: 114.9
- C9-S10-C11: 97.3
- C9-S10-O12: 106.8
- C11-S10-O12: 106.5